## Calculated conformers (gas phase, atoms numbered as in the SMILES, hydrogens last, ±0.1 kcal/mol)

### CC(=O)[C@@H]1CC[C@H]1C(=O)O

conformer: shape | energy above the lowest (kcal/mol)
- 1: C1-C2-C4-C5 -46°; C6-C7-C8-O9 -10°; C7-C8-O10-H20 -2°; hydrogen bond O10-H···O3 1.93 Å | 0.00
- 2: C1-C2-C4-C5 -80°; C6-C7-C8-O9 95°; C7-C8-O10-H20 178° | 0.07
- 3: C1-C2-C4-C5 -168°; C6-C7-C8-O9 109°; C7-C8-O10-H20 179° | 0.13
- 4: C1-C2-C4-C5 -86°; C6-C7-C8-O9 88°; C7-C8-O10-H20 177° | 0.85

### CC(=O)[C@@H]1CC[C@@H]1C(C)C

- 1: C1-C2-C4-C5 -131°; C6-C7-C8-C9 -172° | 0.00
- 2: C1-C2-C4-C5 -156°; C6-C7-C8-C9 63° | 0.74
- 3: C1-C2-C4-C5 19°; C6-C7-C8-C9 -178° | 1.13
- 4: C1-C2-C4-C5 -30°; C6-C7-C8-C9 -49° | 1.96

### CC(=O)[C@@H]1CC[C@@H]1C(N)=O

- 1: C1-C2-C4-C5 -148°; C6-C7-C8-N9 32°; C7-C8-N9-H20 -174° | 0.00
- 2: C1-C2-C4-C5 -31°; C6-C7-C8-N9 172°; C7-C8-N9-H20 28°; hydrogen bond N9-H···O3 2.25 Å | 0.14
- 3: C1-C2-C4-C5 -169°; C6-C7-C8-N9 -23°; C7-C8-N9-H20 -171° | 0.51
- 4: C1-C2-C4-C5 28°; C6-C7-C8-N9 -165°; C7-C8-N9-H20 22° | 1.53

### CC(=O)[C@@H]1CC[C@@H]1CF

- 1: C1-C2-C4-C5 -168°; C6-C7-C8-F9 -173° | 0.00
- 2: C1-C2-C4-C5 -25°; C6-C7-C8-F9 -52° | 0.77
- 3: C1-C2-C4-C5 -170°; C6-C7-C8-F9 72° | 1.22
- 4: C1-C2-C4-C5 -55°; C6-C7-C8-F9 64° | 1.64
- 5: C1-C2-C4-C5 -175°; C6-C7-C8-F9 -53° | 1.85

### CC(=O)[C@@H]1CC[C@H]1CF

- 1: C1-C2-C4-C5 -75°; C6-C7-C8-F9 52° | 0.00
- 2: C1-C2-C4-C5 -164°; C6-C7-C8-F9 172° | 0.50
- 3: C1-C2-C4-C5 -175°; C6-C7-C8-F9 167° | 0.96
- 4: C1-C2-C4-C5 -61°; C6-C7-C8-F9 -68° | 1.32

### CC(=O)[C@@H]1CC[C@@H]1N

- 1: C1-C2-C4-C5 -164°; C6-C7-N8-H18 85° | 0.00
- 2: C1-C2-C4-C5 -176°; C6-C7-N8-H18 70° | 1.27
- 3: C1-C2-C4-C5 -45°; C6-C7-N8-H18 -160° | 2.67
- 4: C1-C2-C4-C5 -7°; C6-C7-N8-H18 -58° | 2.76
- 5: C1-C2-C4-C5 163°; C6-C7-N8-H18 59° | 3.06